Enthalpies of homolysis (computed, gas phase, 298.15 K, some bonds left out, ±0.02 eV)

CN=C(C=O)CS(C)=O

bond: radicals formed; enthalpy of homolysis (eV)
- C-H: [CH2]S(=O)CC(C=O)=NC + [H]; 4.451
- C-H: CN=C([CH]S(C)=O)C=O + [H]; 4.024
- C-H: CN=C([C]=O)CS(C)=O + [H]; 4.018
- C-C: CN=[C]C=O + [CH2]S(C)=O; 3.855
- C-H: [CH2]N=C(C=O)CS(C)=O + [H]; 3.554
- C-C: CN=[C]CS(C)=O + [CH]=O; 3.526
- C-N: [CH3] + CS(=O)CC(=[N])C=O; 3.336
- C-S: CN=C(C=O)C[S]=O + [CH3]; 2.407
- C-S: [CH2]C(C=O)=NC + C[S]=O; 1.919

CN=C(CB(O)O)C(C)C

- B-O: CN=C(C[B]O)C(C)C + [OH]; 6.641
- O-H: CN=C(CB([O])O)C(C)C + [H]; 5.124
- C-H: [CH2]C(C)C(CB(O)O)=NC + [H]; 4.406
- C-B: [CH2]C(=NC)C(C)C + O[B]O; 4.276
- C-H: CN=C(CB(O)O)[C](C)C + [H]; 3.894
- C-H: [CH2]N=C(CB(O)O)C(C)C + [H]; 3.846
- C-H: CN=C([CH]B(O)O)C(C)C + [H]; 3.797
- C-C: CN=[C]C(C)C + [CH2]B(O)O; 3.783
- C-C: CN=[C]CB(O)O + C[CH]C; 3.664
- C-C: C[CH]C(CB(O)O)=NC + [CH3]; 3.352
- C-N: [CH3] + CC(C)C(=[N])CB(O)O; 3.199

CN=C(CB(O)O)OC

- B-O: CN=C(C[B]O)OC + [OH]; 6.543
- O-H: CN=C(CB([O])O)OC + [H]; 5.024
- C-B: [CH2]C(=NC)OC + O[B]O; 4.370
- C-H: [CH2]OC(CB(O)O)=NC + [H]; 4.248
- C-O: CN=[C]CB(O)O + C[O]; 4.078
- C-C: CN=[C]OC + [CH2]B(O)O; 4.042
- C-H: [CH2]N=C(CB(O)O)OC + [H]; 3.900
- C-H: CN=C([CH]B(O)O)OC + [H]; 3.850
- C-N: [CH3] + COC(=[N])CB(O)O; 3.438
- C-O: CN=C([O])CB(O)O + [CH3]; 3.048

CN=C(CB(O)O)c1ccc([N+](=O)[O-])cc1

- B-O: CN=C(C[B]O)c1ccc([N+](=O)[O-])cc1 + [OH]; 6.520
- O-H: CN=C(CB([O])O)c1ccc([N+](=O)[O-])cc1 + [H]; 5.052
- C-H: CN=C(CB(O)O)c1c[c]c([N+](=O)[O-])cc1 + [H]; 5.014
- C-H: CN=C(CB(O)O)c1[c]cc([N+](=O)[O-])cc1 + [H]; 4.926
- C-C: CN=[C]CB(O)O + O=[N+]([O-])c1cc[c]cc1; 4.344
- C-B: [CH2]C(=NC)c1ccc([N+](=O)[O-])cc1 + O[B]O; 4.229
- C-H: CN=C([CH]B(O)O)c1ccc([N+](=O)[O-])cc1 + [H]; 3.780
- C-C: CN=[C]c1ccc([N+](=O)[O-])cc1 + [CH2]B(O)O; 3.756
- C-H: [CH2]N=C(CB(O)O)c1ccc([N+](=O)[O-])cc1 + [H]; 3.700
- C-N: [CH3] + [N]=C(CB(O)O)c1ccc([N+](=O)[O-])cc1; 3.273